# Enthalpies of isomers (computed, isolated molecules, 298.15 K)

## C8H14 (±1.5 kJ/mol)

isomer,ΔH relative to the lowest isomer listed (kJ/mol)
C[C@@H]1C=CCC[C@H]1C,0
CC[C@@H]1CC=CCC1,7
CC[C@@H]1C=CCCC1,8
CC(C)(C)C1=CCC1,100
CC(C)(C)[C@@H]1C=CC1,111
CC(C)(C)[C@@H]1[C@@H]2C[C@@H]21,194

## C12H14O (±1 kJ/mol)

isomer,ΔH relative to the lowest isomer listed (kJ/mol)
CC(=O)CC/C=C/c1ccccc1,0
CC(=O)CC/C=C\c1ccccc1,8

## C3H9ClOSSi (±0.7 kJ/mol)

isomer,ΔH relative to the lowest isomer listed (kJ/mol)
C[S@@](=O)C[C@@H]([SiH3])Cl,0
C[S@@](=O)C[C@H]([SiH3])Cl,4